Computed bond dissociation enthalpies (isolated molecules, 298.15 K, ±1.9 kJ/mol):

CCC(C)(C)CC(C)=O:

{"bond": "C-H", "radicals_formed": "[CH2]C(C)(CC)CC(C)=O + [H]", "bond_dissociation_enthalpy_kj_per_mol": 426.9}
{"bond": "C-H", "radicals_formed": "[CH2]CC(C)(C)CC(C)=O + [H]", "bond_dissociation_enthalpy_kj_per_mol": 421.6}
{"bond": "C-H", "radicals_formed": "C[CH]C(C)(C)CC(C)=O + [H]", "bond_dissociation_enthalpy_kj_per_mol": 413.6}
{"bond": "C-H", "radicals_formed": "[CH2]C(=O)CC(C)(C)CC + [H]", "bond_dissociation_enthalpy_kj_per_mol": 403.5}
{"bond": "C-H", "radicals_formed": "CCC(C)(C)[CH]C(C)=O + [H]", "bond_dissociation_enthalpy_kj_per_mol": 385.0}
{"bond": "C-C", "radicals_formed": "[CH3] + [CH2]C(C)(C)CC(C)=O", "bond_dissociation_enthalpy_kj_per_mol": 374.0}
{"bond": "C-C", "radicals_formed": "CC[C](C)CC(C)=O + [CH3]", "bond_dissociation_enthalpy_kj_per_mol": 359.1}
{"bond": "C-C", "radicals_formed": "[CH2]C + C[C](C)CC(C)=O", "bond_dissociation_enthalpy_kj_per_mol": 351.7}
{"bond": "C-C", "radicals_formed": "[CH2]C(C)(C)CC + C[C]=O", "bond_dissociation_enthalpy_kj_per_mol": 349.1}
{"bond": "C-C", "radicals_formed": "CCC(C)(C)C[C]=O + [CH3]", "bond_dissociation_enthalpy_kj_per_mol": 348.6}
{"bond": "C-C", "radicals_formed": "CC[C](C)C + [CH2]C(C)=O", "bond_dissociation_enthalpy_kj_per_mol": 335.3}

CCC(C)(C)CCO:

{"bond": "O-H", "radicals_formed": "CCC(C)(C)CC[O] + [H]", "bond_dissociation_enthalpy_kj_per_mol": 437.5}
{"bond": "C-H", "radicals_formed": "[CH2]C(C)(CC)CCO + [H]", "bond_dissociation_enthalpy_kj_per_mol": 425.8}
{"bond": "C-H", "radicals_formed": "[CH2]CC(C)(C)CCO + [H]", "bond_dissociation_enthalpy_kj_per_mol": 422.2}
{"bond": "C-H", "radicals_formed": "CCC(C)(C)[CH]CO + [H]", "bond_dissociation_enthalpy_kj_per_mol": 415.1}
{"bond": "C-H", "radicals_formed": "C[CH]C(C)(C)CCO + [H]", "bond_dissociation_enthalpy_kj_per_mol": 411.8}
{"bond": "C-H", "radicals_formed": "CCC(C)(C)C[CH]O + [H]", "bond_dissociation_enthalpy_kj_per_mol": 392.8}
{"bond": "C-O", "radicals_formed": "[CH2]CC(C)(C)CC + [OH]", "bond_dissociation_enthalpy_kj_per_mol": 388.8}
{"bond": "C-C", "radicals_formed": "[CH3] + [CH2]C(C)(C)CCO", "bond_dissociation_enthalpy_kj_per_mol": 371.9}
{"bond": "C-C", "radicals_formed": "[CH2]C(C)(C)CC + [CH2]O", "bond_dissociation_enthalpy_kj_per_mol": 359.1}
{"bond": "C-C", "radicals_formed": "CC[C](C)CCO + [CH3]", "bond_dissociation_enthalpy_kj_per_mol": 357.6}
{"bond": "C-C", "radicals_formed": "CC[C](C)C + [CH2]CO", "bond_dissociation_enthalpy_kj_per_mol": 356.6}
{"bond": "C-C", "radicals_formed": "[CH2]C + C[C](C)CCO", "bond_dissociation_enthalpy_kj_per_mol": 353.0}

CCC(C)(C)CO:

{"bond": "O-H", "radicals_formed": "CCC(C)(C)C[O] + [H]", "bond_dissociation_enthalpy_kj_per_mol": 435.5}
{"bond": "C-H", "radicals_formed": "[CH2]C(C)(CC)CO + [H]", "bond_dissociation_enthalpy_kj_per_mol": 424.9}
{"bond": "C-H", "radicals_formed": "[CH2]CC(C)(C)CO + [H]", "bond_dissociation_enthalpy_kj_per_mol": 421.0}
{"bond": "C-H", "radicals_formed": "C[CH]C(C)(C)CO + [H]", "bond_dissociation_enthalpy_kj_per_mol": 410.8}
{"bond": "C-H", "radicals_formed": "CCC(C)(C)[CH]O + [H]", "bond_dissociation_enthalpy_kj_per_mol": 398.5}
{"bond": "C-O", "radicals_formed": "[CH2]C(C)(C)CC + [OH]", "bond_dissociation_enthalpy_kj_per_mol": 398.0}
{"bond": "C-C", "radicals_formed": "[CH3] + [CH2]C(C)(C)CO", "bond_dissociation_enthalpy_kj_per_mol": 370.6}
{"bond": "C-C", "radicals_formed": "CC[C](C)CO + [CH3]", "bond_dissociation_enthalpy_kj_per_mol": 365.6}
{"bond": "C-C", "radicals_formed": "[CH2]C + C[C](C)CO", "bond_dissociation_enthalpy_kj_per_mol": 358.4}
{"bond": "C-C", "radicals_formed": "CC[C](C)C + [CH2]O", "bond_dissociation_enthalpy_kj_per_mol": 350.6}